Dissociation curves, calculated (isolated molecules, molecules kept rigid in the shapes that they have in contact, zero with the same shapes far apart, from a machine-learned potential, ±0.4 kJ/mol)

C[S@@](=O)C(Cl)Cl and C=O (formaldehyde), S···C:

distance (Å): interaction energy (kJ/mol)
3.59: -12.4
3.79: -26.0
3.99: -29.1
4.19: -27.4
4.39: -24.0
4.69: -18.5
4.99: -13.9
5.49: -8.6
5.99: -5.5
6.99: -2.6
7.99: -1.4
9.99: -0.5

CC(=O)C=C=O and C1CCOC1 (tetrahydrofuran), C···O:

2.30: -11.4
2.50: -21.5
2.70: -23.9
2.90: -22.6
3.10: -19.8
3.40: -15.3
3.70: -11.5
4.20: -7.1
4.70: -4.4
5.70: -1.9
6.70: -0.9
8.70: -0.3

[OH3+] (hydronium) and Br (hydrogen bromide), H···Br:

1.65: -27.6
1.85: -62.4
2.05: -70.0
2.25: -65.8
2.45: -57.3
2.75: -43.7
3.05: -32.4
3.55: -19.8
4.05: -12.7
5.05: -6.1
6.05: -3.1
8.05: -1.2